Conformers, computed (isolated molecules, atoms numbered as in the SMILES, hydrogens last, from a machine-learned potential, ±0.4 kJ/mol):

CC(=O)CCC(=O)[C@@H](O)OC(C)=O

| conformer | shape | relative energy (kJ/mol) |
| --- | --- | --- |
| 1 | C1-C2-C4-C5 173°; C2-C4-C5-C6 61°; C4-C5-C6-O7 45°; C5-C6-C8-O9 176°; C6-C8-O9-H22 16°; hydrogen bond O9-H···O7 2.04 Å | 0.0 |
| 2 | C1-C2-C4-C5 -158°; C2-C4-C5-C6 67°; C4-C5-C6-O7 5°; C5-C6-C8-O9 -47°; C6-C8-O9-H22 -171°; hydrogen bond O9-H···O13 2.19 Å | 1.9 |
| 3 | C1-C2-C4-C5 168°; C2-C4-C5-C6 -66°; C4-C5-C6-O7 -16°; C5-C6-C8-O9 34°; C6-C8-O9-H22 -169°; hydrogen bond O9-H···O13 2.17 Å | 3.1 |
| 4 | C1-C2-C4-C5 -175°; C2-C4-C5-C6 -174°; C4-C5-C6-O7 7°; C5-C6-C8-O9 176°; C6-C8-O9-H22 17°; hydrogen bond O9-H···O7 2.04 Å | 7.2 |
| 5 | C1-C2-C4-C5 180°; C2-C4-C5-C6 175°; C4-C5-C6-O7 117°; C5-C6-C8-O9 177°; C6-C8-O9-H22 16°; hydrogen bond O9-H···O7 2.01 Å | 7.4 |

CC(=O)CCC(=O)[C@@H](O)[SiH3]

| conformer | shape | relative energy (kJ/mol) |
| --- | --- | --- |
| 1 | C1-C2-C4-C5 175°; C2-C4-C5-C6 -63°; C4-C5-C6-O7 -32°; C5-C6-C8-O9 167°; C6-C8-O9-H19 8°; hydrogen bond O9-H···O7 2.01 Å | 0.0 |
| 2 | C1-C2-C4-C5 -177°; C2-C4-C5-C6 64°; C4-C5-C6-O7 36°; C5-C6-C8-O9 178°; C6-C8-O9-H19 -1°; hydrogen bond O9-H···O7 2.00 Å | 3.2 |
| 3 | C1-C2-C4-C5 179°; C2-C4-C5-C6 65°; C4-C5-C6-O7 37°; C5-C6-C8-O9 178°; C6-C8-O9-H19 -1°; hydrogen bond O9-H···O7 2.00 Å | 3.3 |
| 4 | C1-C2-C4-C5 177°; C2-C4-C5-C6 178°; C4-C5-C6-O7 5°; C5-C6-C8-O9 175°; C6-C8-O9-H19 2°; hydrogen bond O9-H···O7 1.98 Å | 10.7 |

CC(=O)CCC(=O)[C@@H](O)c1ccc(C#N)cc1

| conformer | shape | relative energy (kJ/mol) |
| --- | --- | --- |
| 1 | C1-C2-C4-C5 -177°; C2-C4-C5-C6 -62°; C4-C5-C6-O7 -49°; C5-C6-C8-O9 -36°; C6-C8-O9-H26 -45°; hydrogen bond O9-H···O3 1.97 Å | 0.0 |
| 2 | C1-C2-C4-C5 -179°; C2-C4-C5-C6 63°; C4-C5-C6-O7 37°; C5-C6-C8-O9 -177°; C6-C8-O9-H26 -7°; hydrogen bond O9-H···O7 1.97 Å | 0.2 |
| 3 | C1-C2-C4-C5 171°; C2-C4-C5-C6 -64°; C4-C5-C6-O7 -19°; C5-C6-C8-O9 176°; C6-C8-O9-H26 -1°; hydrogen bond O9-H···O7 1.96 Å | 2.9 |
| 4 | C1-C2-C4-C5 177°; C2-C4-C5-C6 -180°; C4-C5-C6-O7 4°; C5-C6-C8-O9 179°; C6-C8-O9-H26 -3°; hydrogen bond O9-H···O7 1.95 Å | 8.5 |
| 5 | C1-C2-C4-C5 -180°; C2-C4-C5-C6 63°; C4-C5-C6-O7 51°; C5-C6-C8-O9 32°; C6-C8-O9-H26 42°; hydrogen bond O9-H···O3 1.91 Å | 9.8 |

CC(=O)N[C@@H](O)C(=O)CC(C)C

| conformer | shape | relative energy (kJ/mol) |
| --- | --- | --- |
| 1 | C1-C2-N4-C5 -180°; C2-N4-C5-O6 58°; N4-C5-O6-H18 -60°; N4-C5-C7-O8 12°; C5-C7-C9-C10 -164°; hydrogen bond O6-H···O3 2.08 Å | 0.0 |
| 2 | C1-C2-N4-C5 179°; C2-N4-C5-O6 59°; N4-C5-O6-H18 -59°; N4-C5-C7-O8 13°; C5-C7-C9-C10 -58°; hydrogen bond O6-H···O3 2.07 Å | 0.6 |
| 3 | C1-C2-N4-C5 179°; C2-N4-C5-O6 58°; N4-C5-O6-H18 -60°; N4-C5-C7-O8 11°; C5-C7-C9-C10 95°; hydrogen bond O6-H···O3 2.07 Å | 3.2 |
| 4 | C1-C2-N4-C5 178°; C2-N4-C5-O6 59°; N4-C5-O6-H18 -60°; N4-C5-C7-O8 13°; C5-C7-C9-C10 -171°; hydrogen bond O6-H···O3 2.07 Å | 6.2 |
| 5 | C1-C2-N4-C5 -172°; C2-N4-C5-O6 -65°; N4-C5-O6-H18 58°; N4-C5-C7-O8 39°; C5-C7-C9-C10 -167°; hydrogen bond O6-H···O3 2.08 Å | 12.0 |

CC(=O)N[C@@H](O)C(=O)CCO

| conformer | shape | relative energy (kJ/mol) |
| --- | --- | --- |
| 1 | C1-C2-N4-C5 -177°; C2-N4-C5-O6 -76°; N4-C5-O6-H17 88°; N4-C5-C7-O8 40°; C5-C7-C9-C10 89°; hydrogen bond O6-H···O11 1.82 Å; hydrogen bond O11-H···O3 1.78 Å | 0.0 |
| 2 | C1-C2-N4-C5 -178°; C2-N4-C5-O6 57°; N4-C5-O6-H17 -60°; N4-C5-C7-O8 9°; C5-C7-C9-C10 178°; hydrogen bond O6-H···O3 2.07 Å; hydrogen bond O11-H···O8 2.22 Å | 2.8 |
| 3 | C1-C2-N4-C5 177°; C2-N4-C5-O6 59°; N4-C5-O6-H17 -59°; N4-C5-C7-O8 9°; C5-C7-C9-C10 -47°; hydrogen bond O6-H···O3 2.07 Å | 9.8 |
| 4 | C1-C2-N4-C5 -175°; C2-N4-C5-O6 -65°; N4-C5-O6-H17 58°; N4-C5-C7-O8 43°; C5-C7-C9-C10 -176°; hydrogen bond O6-H···O3 2.12 Å; hydrogen bond O11-H···O8 2.20 Å | 12.3 |
| 5 | C1-C2-N4-C5 -179°; C2-N4-C5-O6 62°; N4-C5-O6-H17 -64°; N4-C5-C7-O8 87°; C5-C7-C9-C10 58°; hydrogen bond N4-H···O11 2.08 Å; hydrogen bond O6-H···O3 2.16 Å | 12.8 |

CC(=O)N[C@@H](O)C(=O)CCl

| conformer | shape | relative energy (kJ/mol) |
| --- | --- | --- |
| 1 | C1-C2-N4-C5 180°; C2-N4-C5-O6 60°; N4-C5-O6-H16 -63°; N4-C5-C7-O8 7°; C5-C7-C9-Cl10 -62°; hydrogen bond O6-H···O3 2.12 Å | 0.0 |
| 2 | C1-C2-N4-C5 179°; C2-N4-C5-O6 59°; N4-C5-O6-H16 -60°; N4-C5-C7-O8 15°; C5-C7-C9-Cl10 -173°; hydrogen bond O6-H···O3 2.06 Å | 1.2 |
| 3 | C1-C2-N4-C5 164°; C2-N4-C5-O6 -75°; N4-C5-O6-H16 121°; N4-C5-C7-O8 -135°; C5-C7-C9-Cl10 48°; hydrogen bond O6-H···O8 2.00 Å | 4.1 |
| 4 | C1-C2-N4-C5 -173°; C2-N4-C5-O6 -64°; N4-C5-O6-H16 54°; N4-C5-C7-O8 43°; C5-C7-C9-Cl10 -171°; hydrogen bond O6-H···O3 2.06 Å | 10.9 |